Effects of one substituent (calculated, isolated molecules, 298.15 K, ±0.5 kcal/mol)

Bond dissociation enthalpy

substituent: molecule; product; bond dissociation enthalpy (kcal/mol)
acetamido: C=CCCOCOCNC(C)=O; [CH2]CC=C + CC(=O)NCOC[O]; 84.8
2-furyl: C=CCCOCOCc1ccco1; [CH2]CC=C + [O]COCc1ccco1; 85.4
H: C=CCCOCOC; [CH2]CC=C + COC[O]; 85.6
phenyl: C=CCCOCOCc1ccccc1; [CH2]CC=C + [O]COCc1ccccc1; 85.6
4-aminophenyl: C=CCCOCOCc1ccc(N)cc1; [CH2]CC=C + Nc1ccc(COC[O])cc1; 85.7
silyl: C=CCCOCOC[SiH3]; [CH2]CC=C + [O]COC[SiH3]; 85.9

vinyl: C=CCC(=O)CS(C)(=O)=O; [CH2]C=C + CS(=O)(=O)C[C]=O; 72.5
4-aminophenyl: CS(=O)(=O)CC(=O)Cc1ccc(N)cc1; CS(=O)(=O)C[C]=O + [CH2]c1ccc(N)cc1; 75.5
dimethylamino: CN(C)CC(=O)CS(C)(=O)=O; [CH2]N(C)C + CS(=O)(=O)C[C]=O; 79.2
methylthio: CSCC(=O)CS(C)(=O)=O; [CH2]SC + CS(=O)(=O)C[C]=O; 80.5
amino: CS(=O)(=O)CC(=O)CN; CS(=O)(=O)C[C]=O + [CH2]N; 81.2
carboxy: CS(=O)(=O)CC(=O)CC(=O)O; CS(=O)(=O)C[C]=O + [CH2]C(=O)O; 82.1
methoxycarbonyl: COC(=O)CC(=O)CS(C)(=O)=O; [CH2]C(=O)OC + CS(=O)(=O)C[C]=O; 82.6
trifluoromethoxy: CS(=O)(=O)CC(=O)COC(F)(F)F; CS(=O)(=O)C[C]=O + [CH2]OC(F)(F)F; 84.1
fluoro: CS(=O)(=O)CC(=O)CF; CS(=O)(=O)C[C]=O + [CH2]F; 85.3
acetoxy: CC(=O)OCC(=O)CS(C)(=O)=O; [CH2]OC(C)=O + CS(=O)(=O)C[C]=O; 85.9
trifluoromethyl: CS(=O)(=O)CC(=O)CC(F)(F)F; CS(=O)(=O)C[C]=O + [CH2]C(F)(F)F; 86.1
benzyl: CS(=O)(=O)CC(=O)CCc1ccccc1; CS(=O)(=O)C[C]=O + [CH2]Cc1ccccc1; 90.0

Deprotonation enthalpy

substituent: molecule; product; deprotonation enthalpy (kcal/mol)
carbamoyl: CC(=O)NCNCC(N)=O; CC(=O)NC[N-]CC(N)=O; 365.8
trifluoromethyl: CC(=O)NCNCC(F)(F)F; CC(=O)NC[N-]CC(F)(F)F; 367.6
methoxy: COCNCNC(C)=O; COC[N-]CNC(C)=O; 369.5
acetamido: CC(=O)NCNCNC(C)=O; CC(=O)NC[N-]CNC(C)=O; 372.6
methoxycarbonyl: COC(=O)CNCNC(C)=O; COC(=O)C[N-]CNC(C)=O; 373.4
aminomethyl: CC(=O)NCNCCN; CC(=O)NC[N-]CCN; 374.8
phenyl: CC(=O)NCNCc1ccccc1; CC(=O)NC[N-]Cc1ccccc1; 375.0
amino: CC(=O)NCNCN; CC(=O)NC[N-]CN; 375.2
tert-butyl: CC(=O)NCNCC(C)(C)C; CC(=O)NC[N-]CC(C)(C)C; 375.9
isopropyl: CC(=O)NCNCC(C)C; CC(=O)NC[N-]CC(C)C; 376.1
ethyl: CCCNCNC(C)=O; CCC[N-]CNC(C)=O; 376.5
methyl: CCNCNC(C)=O; CC[N-]CNC(C)=O; 377.2